**Electron affinities of radicals, computed (gas phase, 298.15 K, machine-learned potential, ±0.5 kcal/mol)**

radical,anion,electron affinity (kcal/mol)
[CH2]C(=O)CCN=[N+]=[N-],[CH2-]C(=O)CCN=[N+]=[N-],50.1
CC(=O)[CH]CN=[N+]=[N-],CC(=O)[CH-]CN=[N+]=[N-],53.5